Calculated enthalpies of homolysis (gas phase, 298.15 K, machine-learned potential, ±2 kJ/mol):

CC(C)(C)C(C)(C)CC(N)=O:

bond	radicals formed	enthalpy of homolysis (kJ/mol)
C-C	[CH3] + C[C](C)C(C)(C)CC(N)=O	349
C-C	C[C](C)C + C[C](C)CC(N)=O	325
C-C	C[C](CC(N)=O)C(C)(C)C + [CH3]	348
C-C	C[C](C)C(C)(C)C + [CH2]C(N)=O	335
C-C	[CH2]C(C)(C)C(C)(C)C + N[C]=O	359
C-N	CC(C)(C)C(C)(C)C[C]=O + [NH2]	408
C-H	[CH2]C(C)(C)C(C)(C)CC(N)=O + [H]	425
C-H	[CH2]C(C)(CC(N)=O)C(C)(C)C + [H]	422
C-H	CC(C)(C)C(C)(C)[CH]C(N)=O + [H]	396
N-H	CC(C)(C)C(C)(C)CC([NH])=O + [H]	467

CC(=O)OC(CO)CC[N+](=O)[O-]:

bond	radicals formed	enthalpy of homolysis (kJ/mol)
C-C	[CH3] + O=[C]OC(CO)CC[N+](=O)[O-]	398
C-O	C[C]=O + [O]C(CO)CC[N+](=O)[O-]	419
C-O	CC([O])=O + O=[N+]([O-])CC[CH]CO	375
C-C	CC(=O)O[CH]CC[N+](=O)[O-] + [CH2]O	364
C-O	[CH2]C(CC[N+](=O)[O-])OC(C)=O + [OH]	399
C-C	CC(=O)O[CH]CO + [CH2]C[N+](=O)[O-]	383
C-C	[CH2]C(CO)OC(C)=O + [CH2][N+](=O)[O-]	384
C-H	[CH2]C(=O)OC(CO)CC[N+](=O)[O-] + [H]	415
C-H	CC(=O)O[C](CO)CC[N+](=O)[O-] + [H]	408
C-H	CC(=O)OC([CH]O)CC[N+](=O)[O-] + [H]	384
O-H	CC(=O)OC(C[O])CC[N+](=O)[O-] + [H]	444
C-H	CC(=O)OC([CH]C[N+](=O)[O-])CO + [H]	422
C-H	CC(=O)OC(CO)C[CH][N+](=O)[O-] + [H]	405
C-N	[CH2]CC(CO)OC(C)=O + O=[N+][O-]	263

N=C=NCCCO:

bond	radicals formed	enthalpy of homolysis (kJ/mol)
C-N	[N]=C=N + [CH2]CCO	318
C-C	[CH2]N=C=N + [CH2]CO	352
C-C	[CH2]CN=C=N + [CH2]O	371
C-O	[CH2]CCN=C=N + [OH]	398
N-H	[N]=C=NCCCO + [H]	371
C-H	N=C=N[CH]CCO + [H]	389
C-H	N=C=NC[CH]CO + [H]	420
C-H	N=C=NCC[CH]O + [H]	399
O-H	N=C=NCCC[O] + [H]	441

CC(C)C1CC(C2CC2)CCC1=O:

bond	radicals formed	enthalpy of homolysis (kJ/mol)
C-C	[CH3] + C[CH]C1CC(C2CC2)CCC1=O	365
C-C	C[CH]C + O=C1[CH]CC(C2CC2)CC1	327
C-C	CC(C)C1C[CH]CCC1=O + [CH]1CC1	412
C-H	[CH2]C(C)C1CC(C2CC2)CCC1=O + [H]	424
C-H	C[C](C)C1CC(C2CC2)CCC1=O + [H]	403
C-H	CC(C)[C]1CC(C2CC2)CCC1=O + [H]	368
C-H	CC(C)C1[CH]C(C2CC2)CCC1=O + [H]	413
C-H	CC(C)C1C[C](C2CC2)CCC1=O + [H]	402
C-H	CC(C)C1CC([C]2CC2)CCC1=O + [H]	445
C-H	CC(C)C1CC(C2[CH]C2)CCC1=O + [H]	456
C-H	CC(C)C1CC(C2CC2)[CH]CC1=O + [H]	414
C-H	CC(C)C1CC(C2CC2)C[CH]C1=O + [H]	382